## Enthalpies of isomers, calculated (gas phase, 298.15 K)

### C7H5F3O3 (±0.6 kcal/mol)

isomer: ΔH relative to the lowest isomer listed (kcal/mol)
CC(=O)Oc1ccc(C(F)(F)F)o1: 0.0
O=C(COC(F)(F)F)c1ccco1: 8.3
C#C/C(O)=C/C(=O)COC(F)(F)F: 35.9

### C8H12O4 (±0.2 kcal/mol)

COC(=O)[C@H]1CC[C@@H]1CC(=O)O: 0.0
COC(=O)[C@H]1CC[C@H]1CC(=O)O: 0.3

### C16H24N4O2S (±1 kcal/mol)

O=C(CC(=O)N[C@H]1CC[C@@H]2CCC[C@@H]2CCN1)Nc1cnsc1: 0.0
CN[C@H]1N[C@H]2NC[C@H](S)C[C@@]2(C(=O)OC)[C@H]1Cc1ccncc1: 23.2
C=C[C@H]1CCC[C@@]2(OC(=O)c3nnsn3)[C@H](CN)CCCC[C@H]12: 45.6

### C10H18BrFN5OP (±0.3 kcal/mol)

CP(C)[C@]1(OCn2cncn2)CC[C@](F)(NN)[C@H]1Br: 0.0
CP(C)[C@]1(OCn2cncn2)CC[C@@](F)(NN)[C@H]1Br: 0.1
CP(C)[C@]1(OCn2cncn2)CC[C@@](F)(NN)[C@@H]1Br: 2.6
CP(C)[C@]1(OCn2cncn2)CC[C@](F)(NN)[C@@H]1Br: 3.3

### C8H17N2OP (±0.2 kcal/mol)

CP(C)N[C@H]1CC[C@@H](C(N)=O)C1: 0.0
CP(C)N[C@H]1CC[C@H](C(N)=O)C1: 1.7

### C10H11NO (±0.5 kcal/mol)

CC(=O)c1cc(C2CC2)ccn1: 0.0
CC(=O)c1cccnc1C1CC1: 3.6
CC(=O)c1ncccc1C1CC1: 4.5
C#Cc1cc(CC)cc(OC)n1: 24.5

### C7H9F3O3 (±0.2 kcal/mol)

COC/C(O)=C/C(=O)CC(F)(F)F: 0.0
COC/C(O)=C\C(=O)CC(F)(F)F: 5.4

### C6H8FNO2 (±0.5 kcal/mol)

CC(=O)O[C@H](F)CCC#N: 0.0
O=C(O)C/N=C/C=C/CF: 22.3
O=C[C@H]1CCN(F)C(=O)C1: 53.1
O=[N+]([O-])/C=C/[C@H]1C[C@@H]1CF: 101.7